## Geometry (calculated, isolated molecules, Å, at the energy minimum)

31
C14H13NO3
C -2.1396 -0.8706 0.7437
C 0.1740 -0.1829 0.2669
C 1.1777 0.8703 -3.5529
H -0.4347 -0.1631 3.6039
O -0.3610 -0.5399 -2.4705
O 2.8845 0.7224 0.2625
H 4.8409 0.8617 1.9416
C -2.6094 -1.1740 -2.0020
H 3.9141 2.2950 2.3748
C -0.6301 -0.2904 2.5462
H 0.9650 0.0072 -0.4355
O -0.7850 1.6774 -2.4128
C 0.4048 -0.0274 1.6121
C -1.8629 -0.7016 2.1233
C -1.1015 -0.5990 -0.1799
C -3.4046 -1.2977 0.2742
C -3.6324 -1.4506 -1.0690
C 3.9031 1.2059 2.3664
H 3.8119 0.8490 3.3903
H 2.0089 0.8230 -2.8483
H -2.7794 -1.2808 -3.0633
H -4.5985 -1.7783 -1.4242
C -1.3873 -0.7583 -1.5579
H -2.6448 -0.9022 2.8436
C 2.7764 0.7440 1.4733
H -4.1878 -1.5014 0.9919
H 1.6759 0.4469 3.1469
C -0.0935 0.7680 -2.7704
H 1.2056 1.8210 -4.0733
H 1.2726 0.0405 -4.2469
N 1.6371 0.3859 2.1453

Structure: CC(=O)Nc1ccc2cccc(OC(C)=O)c2c1

35
C16H17NO
H 3.0941 2.5891 0.3500
C 2.5657 0.1762 2.6620
H -2.1643 -1.1522 -4.3462
H -4.0945 -2.7627 -2.7491
N 6.0871 2.3815 5.1228
H -3.5814 0.5494 -1.1311
C 1.4275 0.5269 0.4409
H -5.6982 -0.7649 -1.2979
C -2.6776 -1.3729 -1.6533
O -0.0230 -1.1138 -0.5645
C 0.8760 -0.6927 0.3440
H -0.8935 0.7064 -0.9565
C 3.2108 2.0177 1.2610
C -3.9753 -1.7392 -2.4016
C -1.3996 -0.7417 -3.7025
H -4.1503 -1.0536 -3.2305
H -3.2663 -0.4191 0.3275
H 1.1908 1.2926 -0.2842
C 5.2967 2.0647 4.3371
C 4.3201 1.6704 3.3659
H 3.6295 -0.0069 4.5140
C -3.5274 -0.4625 -0.7276
C -4.7596 -1.2920 -1.1483
C -1.5168 -0.7734 -2.3745
C 3.5149 0.5518 3.5965
C 2.4036 0.8930 1.4685
H -2.3324 -2.2302 -1.0713
H 0.3710 0.2110 -2.1050
H -0.5326 -0.3018 -4.1762
C -0.4726 -0.1419 -1.5077
H -4.9215 -2.1257 -0.4673
C 4.1594 2.4074 2.1924
H 1.1333 -1.4963 1.0199
H 4.7762 3.2768 2.0173
H 1.9305 -0.6715 2.8757

Structure: C=C(CO/C=C/c1ccc(C#N)cc1)C1CCC1

19
C8H8O2S
C -0.2078 -1.8753 -2.5171
C -1.0091 -0.0982 -0.9976
H -2.0308 1.5726 -0.1712
C -0.7535 0.3596 -2.2609
C -1.4772 0.7058 0.1796
S -0.6797 -1.7805 -0.8751
O 0.2270 0.2045 1.7204
H 2.8275 -0.2341 3.7317
H -0.8932 1.3912 -2.5482
C 1.9486 -0.4678 3.1538
O 0.1031 2.3403 0.9844
C -0.2926 -0.6614 -3.1360
C -0.3103 1.2145 0.9903
H 0.1045 -2.8162 -2.9366
H 1.5742 -1.4799 3.1477
H 1.6740 1.5246 2.4194
H -0.0402 -0.5031 -4.1726
H -2.1204 0.1081 0.8242
C 1.3556 0.4954 2.4637

Structure: C=COC(=O)Cc1cccs1

19
C5H11NO2
C -1.9167 0.1109 -1.0975
H 0.7689 0.6462 2.5334
H -2.6073 -0.4585 -1.7119
C 0.8501 0.1019 1.5930
H -0.3423 1.5866 0.5897
O 1.8465 -0.2829 -1.0949
H -2.2091 0.0276 -0.0512
C 0.6539 0.4371 -0.9277
H 1.8683 -0.2857 1.5247
H 1.5835 -1.1280 -1.4860
H 1.3953 1.8474 0.4828
H 0.5932 1.2415 -1.6750
N -0.1638 -0.9577 1.5924
C -0.5378 -0.4607 -1.2306
H 0.1147 -1.7101 0.9753
H -1.9387 1.1632 -1.3757
H -0.2414 -1.3649 2.5136
C 0.6167 1.0836 0.4552
O -0.3343 -1.5974 -1.6095

Structure: CC(=O)[C@H](O)CCN